Calculated conformers (isolated molecules, atoms numbered as in the SMILES, hydrogens last, from a machine-learned potential, ±0.1 kcal/mol)

CC[C@@]1(OC(=O)[C@H]2CCCSC2)C[C@@H]2CCN[C@@H]2SCO1

| conformer | shape | energy above the lowest (kcal/mol) |
| --- | --- | --- |
| 1 | C1-C2-C3-O4 47°; C2-C3-O4-C5 59°; C3-O4-C5-O6 1°; O4-C5-C7-C8 120°; C5 on C7 equatorial | 0.00 |
| 2 | C1-C2-C3-O4 49°; C2-C3-O4-C5 60°; C3-O4-C5-O6 0°; O4-C5-C7-C8 -55°; C5 on C7 equatorial | 0.17 |
| 3 | C1-C2-C3-O4 53°; C2-C3-O4-C5 66°; C3-O4-C5-O6 0°; O4-C5-C7-C8 68°; C5 on C7 equatorial | 0.44 |
| 4 | C1-C2-C3-O4 175°; C2-C3-O4-C5 73°; C3-O4-C5-O6 -8°; O4-C5-C7-C8 157°; C5 on C7 equatorial | 0.86 |
| 5 | C1-C2-C3-O4 51°; C2-C3-O4-C5 68°; C3-O4-C5-O6 -4°; O4-C5-C7-C8 -26°; C5 on C7 equatorial | 1.14 |

CN(C)c1cc(S(C)(=O)=O)cc2c1CCO2

| conformer | shape | energy above the lowest (kcal/mol) |
| --- | --- | --- |
| 1 | C1-N2-C4-C5 -10°; C5-C6-S7-C8 90° | 0.00 |
| 2 | C1-N2-C4-C5 116°; C5-C6-S7-C8 -88° | 0.64 |
| 3 | C1-N2-C4-C5 1°; C5-C6-S7-C8 93° | 1.49 |

COc1ccc(C[C@@H](C#N)[C@H]2CO2)cc1

| conformer | shape | energy above the lowest (kcal/mol) |
| --- | --- | --- |
| 1 | C1-O2-C3-C4 0°; C5-C6-C7-C8 94°; C6-C7-C8-C9 176°; C7-C8-C11-C12 -133° | 0.00 |
| 2 | C1-O2-C3-C4 -1°; C5-C6-C7-C8 -86°; C6-C7-C8-C9 175°; C7-C8-C11-C12 -132° | 0.10 |
| 3 | C1-O2-C3-C4 -179°; C5-C6-C7-C8 -76°; C6-C7-C8-C9 172°; C7-C8-C11-C12 90° | 0.78 |
| 4 | C1-O2-C3-C4 -180°; C5-C6-C7-C8 86°; C6-C7-C8-C9 70°; C7-C8-C11-C12 -23° | 1.03 |
| 5 | C1-O2-C3-C4 0°; C5-C6-C7-C8 82°; C6-C7-C8-C9 -68°; C7-C8-C11-C12 87° | 1.18 |

OB(O)[C@@H]1CC[C@H](/N=C/[C@@]2(C(F)(F)F)CCCN2)C1

| conformer | shape | energy above the lowest (kcal/mol) |
| --- | --- | --- |
| 1 | H20-O1-B2-O3 0°; O1-B2-O3-H21 -180°; O1-B2-C4-C5 60°; C6-C7-N8-C9 122°; N8-C9-C10-C11 121°; hydrogen bond N18-H···N8 2.22 Å | 0.00 |
| 2 | H20-O1-B2-O3 179°; O1-B2-O3-H21 -179°; O1-B2-C4-C5 156°; C6-C7-N8-C9 119°; N8-C9-C10-C11 129°; hydrogen bond N18-H···N8 2.14 Å | 2.04 |
| 3 | H20-O1-B2-O3 -179°; O1-B2-O3-H21 0°; O1-B2-C4-C5 97°; C6-C7-N8-C9 120°; N8-C9-C10-C11 -139° | 2.11 |
| 4 | H20-O1-B2-O3 1°; O1-B2-O3-H21 -1°; O1-B2-C4-C5 75°; C6-C7-N8-C9 119°; N8-C9-C10-C11 130°; hydrogen bond N18-H···N8 2.13 Å | 2.19 |
| 5 | H20-O1-B2-O3 0°; O1-B2-O3-H21 -1°; O1-B2-C4-C5 -135°; C6-C7-N8-C9 125°; N8-C9-C10-C11 121°; hydrogen bond N18-H···N8 2.22 Å | 2.54 |

CSc1cc(NN)ncc1NO

| conformer | shape | energy above the lowest (kcal/mol) |
| --- | --- | --- |
| 1 | C1-S2-C3-C4 11°; C4-C5-N6-N7 167°; C5-N6-N7-H18 -22°; C9-C10-N11-O12 -18°; C10-N11-O12-H22 122° | 0.00 |
| 2 | C1-S2-C3-C4 112°; C4-C5-N6-N7 -165°; C5-N6-N7-H18 -88°; C9-C10-N11-O12 29°; C10-N11-O12-H22 -125° | 0.37 |
| 3 | C1-S2-C3-C4 -12°; C4-C5-N6-N7 29°; C5-N6-N7-H18 -149°; C9-C10-N11-O12 20°; C10-N11-O12-H22 -122° | 0.60 |
| 4 | C1-S2-C3-C4 12°; C4-C5-N6-N7 29°; C5-N6-N7-H18 34°; C9-C10-N11-O12 -20°; C10-N11-O12-H22 123° | 1.01 |
| 5 | C1-S2-C3-C4 112°; C4-C5-N6-N7 166°; C5-N6-N7-H18 86°; C9-C10-N11-O12 108°; C10-N11-O12-H22 95° | 1.27 |

C[Si](C)(C)[C@@H]1S[C@]1(OC(F)(F)F)C(N)=O

| conformer | shape | energy above the lowest (kcal/mol) |
| --- | --- | --- |
| 1 | C1-Si2-C5-S6 -102°; S6-C7-O8-C9 140°; C7-O8-C9-F10 38°; S6-C7-C13-N14 105°; C7-C13-N14-H26 -179° | 0.00 |
| 2 | C1-Si2-C5-S6 130°; S6-C7-O8-C9 -52°; C7-O8-C9-F10 -34°; S6-C7-C13-N14 152°; C7-C13-N14-H26 1° | 1.19 |
| 3 | C1-Si2-C5-S6 43°; S6-C7-O8-C9 -85°; C7-O8-C9-F10 171°; S6-C7-C13-N14 32°; C7-C13-N14-H26 -11° | 1.37 |